Calculated reaction enthalpies from bond strengths (gas phase, 298.15 K, bond dissociation enthalpies in kcal/mol, ±0.5 kcal/mol)

O=CCC(CCO)B(O)O + [H][H] (hydrogen) -> O=CCCB(O)O + CCO (ethanol)
Broken: C-C in O=CCC(CCO)B(O)O 84.7, H-H in [H][H] (hydrogen) 104.1
Formed: C-H in O=CCCB(O)O 96.6, C-H in CCO (ethanol) 101.9
ΔH = 188.8 - 198.5 = -9.7 kcal/mol